## Calculated conformers (isolated molecules, atoms numbered as in the SMILES, hydrogens last, machine-learned potential, ±0.4 kJ/mol)

### C=C(CC)Nc1cc(F)c(Br)cc1OC(=O)[C@@H]1CNCN1

conformer: shape | relative energy (kJ/mol)
1: C1-C2-C3-C4 -114°; C1-C2-N5-C6 17°; C2-N5-C6-C7 20°; C12-C13-O14-C15 88°; C13-O14-C15-O16 -20°; hydrogen bond N5-H···N21 2.22 Å | 0.00
2: C1-C2-C3-C4 -117°; C1-C2-N5-C6 -132°; C2-N5-C6-C7 29°; C12-C13-O14-C15 125°; C13-O14-C15-O16 -7°; hydrogen bond N5-H···O16 2.16 Å; hydrogen bond N21-H···O16 2.22 Å | 0.36
3: C1-C2-C3-C4 -119°; C1-C2-N5-C6 -9°; C2-N5-C6-C7 -40°; C12-C13-O14-C15 64°; C13-O14-C15-O16 -5°; hydrogen bond N21-H···O16 2.23 Å | 3.31
4: C1-C2-C3-C4 110°; C1-C2-N5-C6 -13°; C2-N5-C6-C7 -27°; C12-C13-O14-C15 -77°; C13-O14-C15-O16 -3°; hydrogen bond N21-H···O16 2.22 Å | 5.29
5: C1-C2-C3-C4 -110°; C1-C2-N5-C6 0°; C2-N5-C6-C7 -122°; C12-C13-O14-C15 -112°; C13-O14-C15-O16 8° | 8.35

### COC(=O)C(=S)CCCl

1: C1-O2-C3-O4 1°; O2-C3-C5-S6 30°; C3-C5-C7-C8 57°; C5-C7-C8-Cl9 59° | 0.00
2: C1-O2-C3-O4 0°; O2-C3-C5-S6 38°; C3-C5-C7-C8 97°; C5-C7-C8-Cl9 -62° | 1.42
3: C1-O2-C3-O4 -1°; O2-C3-C5-S6 -30°; C3-C5-C7-C8 86°; C5-C7-C8-Cl9 180° | 1.72
4: C1-O2-C3-O4 -175°; O2-C3-C5-S6 59°; C3-C5-C7-C8 49°; C5-C7-C8-Cl9 62° | 23.64
5: C1-O2-C3-O4 -176°; O2-C3-C5-S6 73°; C3-C5-C7-C8 -78°; C5-C7-C8-Cl9 -179° | 29.97

### OCC/N=C/C=C/Oc1ccccc1

1: H15-O1-C2-C3 45°; O1-C2-C3-N4 -57°; C2-C3-N4-C5 -130°; N4-C5-C6-C7 -179°; C6-C7-O8-C9 161°; hydrogen bond O1-H···N4 2.29 Å | 0.00
2: H15-O1-C2-C3 46°; O1-C2-C3-N4 -58°; C2-C3-N4-C5 -132°; N4-C5-C6-C7 179°; C6-C7-O8-C9 -161°; hydrogen bond O1-H···N4 2.30 Å | 0.01
3: H15-O1-C2-C3 -44°; O1-C2-C3-N4 57°; C2-C3-N4-C5 130°; N4-C5-C6-C7 180°; C6-C7-O8-C9 1°; hydrogen bond O1-H···N4 2.27 Å | 0.08